Bond dissociation enthalpies, computed (isolated molecules, 298.15 K, some bonds left out, ±0.02 eV)

**CON1CC1CC(C)=O**

{"bond": "C-H", "radicals_formed": "CON1[CH]C1CC(C)=O + hydrogen atom ([H])", "bond_dissociation_enthalpy_ev": 4.549}
{"bond": "C-H", "radicals_formed": "CON1C[C]1CC(C)=O + hydrogen atom ([H])", "bond_dissociation_enthalpy_ev": 4.517}
{"bond": "C-H", "radicals_formed": "[CH2]ON1CC1CC(C)=O + hydrogen atom ([H])", "bond_dissociation_enthalpy_ev": 4.253}
{"bond": "C-H", "radicals_formed": "[CH2]C(=O)CC1CN1OC + hydrogen atom ([H])", "bond_dissociation_enthalpy_ev": 4.187}
{"bond": "C-C", "radicals_formed": "CON1[CH]C1 + [CH2]C(C)=O", "bond_dissociation_enthalpy_ev": 3.975}
{"bond": "C-H", "radicals_formed": "CON1CC1[CH]C(C)=O + hydrogen atom ([H])", "bond_dissociation_enthalpy_ev": 3.915}
{"bond": "C-C", "radicals_formed": "CON1CC1C[C]=O + methyl radical ([CH3])", "bond_dissociation_enthalpy_ev": 3.694}
{"bond": "C-C", "radicals_formed": "[CH2]C1CN1OC + acetyl radical (C[C]=O)", "bond_dissociation_enthalpy_ev": 3.530}
{"bond": "C-O", "radicals_formed": "methyl radical ([CH3]) + CC(=O)CC1CN1[O]", "bond_dissociation_enthalpy_ev": 2.902}
{"bond": "N-O", "radicals_formed": "methoxy radical (C[O]) + CC(=O)CC1C[N]1", "bond_dissociation_enthalpy_ev": 2.362}

**CC1C=CC(C(C)C)C=C1**

{"bond": "C-H", "radicals_formed": "CC1[C]=CC(C(C)C)C=C1 + hydrogen atom ([H])", "bond_dissociation_enthalpy_ev": 4.747}
{"bond": "C-H", "radicals_formed": "CC1C=[C]C(C(C)C)C=C1 + hydrogen atom ([H])", "bond_dissociation_enthalpy_ev": 4.722}
{"bond": "C-H", "radicals_formed": "[CH2]C1C=CC(C(C)C)C=C1 + hydrogen atom ([H])", "bond_dissociation_enthalpy_ev": 4.433}
{"bond": "C-H", "radicals_formed": "[CH2]C(C)C1C=CC(C)C=C1 + hydrogen atom ([H])", "bond_dissociation_enthalpy_ev": 4.394}
{"bond": "C-H", "radicals_formed": "C[C](C)C1C=CC(C)C=C1 + hydrogen atom ([H])", "bond_dissociation_enthalpy_ev": 4.195}
{"bond": "C-C", "radicals_formed": "C[CH]C1C=CC(C)C=C1 + methyl radical ([CH3])", "bond_dissociation_enthalpy_ev": 3.841}
{"bond": "C-H", "radicals_formed": "CC1C=C[C](C(C)C)C=C1 + hydrogen atom ([H])", "bond_dissociation_enthalpy_ev": 3.264}
{"bond": "C-H", "radicals_formed": "C[C]1C=CC(C(C)C)C=C1 + hydrogen atom ([H])", "bond_dissociation_enthalpy_ev": 3.222}
{"bond": "C-C", "radicals_formed": "methyl radical ([CH3]) + CC(C)C1C=C[CH]C=C1", "bond_dissociation_enthalpy_ev": 2.823}
{"bond": "C-C", "radicals_formed": "CC1C=C[CH]C=C1 + isopropyl radical (C[CH]C)", "bond_dissociation_enthalpy_ev": 2.736}

**COc1ccnc(S(C)(=O)=O)c1**

{"bond": "C-H", "radicals_formed": "COc1[c]c(S(C)(=O)=O)ncc1 + hydrogen atom ([H])", "bond_dissociation_enthalpy_ev": 5.018}
{"bond": "C-H", "radicals_formed": "COc1[c]cnc(S(C)(=O)=O)c1 + hydrogen atom ([H])", "bond_dissociation_enthalpy_ev": 4.974}
{"bond": "C-H", "radicals_formed": "COc1c[c]nc(S(C)(=O)=O)c1 + hydrogen atom ([H])", "bond_dissociation_enthalpy_ev": 4.730}
{"bond": "C-H", "radicals_formed": "[CH2]S(=O)(=O)c1cc(OC)ccn1 + hydrogen atom ([H])", "bond_dissociation_enthalpy_ev": 4.574}
{"bond": "C-O", "radicals_formed": "methoxy radical (C[O]) + CS(=O)(=O)c1c[c]ccn1", "bond_dissociation_enthalpy_ev": 4.535}
{"bond": "C-H", "radicals_formed": "[CH2]Oc1ccnc(S(C)(=O)=O)c1 + hydrogen atom ([H])", "bond_dissociation_enthalpy_ev": 4.304}
{"bond": "C-S", "radicals_formed": "COc1c[c]ncc1 + C[S](=O)=O", "bond_dissociation_enthalpy_ev": 3.349}
{"bond": "C-O", "radicals_formed": "methyl radical ([CH3]) + CS(=O)(=O)c1cc([O])ccn1", "bond_dissociation_enthalpy_ev": 3.255}
{"bond": "C-S", "radicals_formed": "COc1ccnc([S](=O)=O)c1 + methyl radical ([CH3])", "bond_dissociation_enthalpy_ev": 3.177}

**O=C(OCBr)c1cccc(C2CC2)c1**

{"bond": "C-H", "radicals_formed": "O=C(OCBr)c1[c]ccc(C2CC2)c1 + hydrogen atom ([H])", "bond_dissociation_enthalpy_ev": 4.943}
{"bond": "C-H", "radicals_formed": "O=C(OCBr)c1[c]c(C2CC2)ccc1 + hydrogen atom ([H])", "bond_dissociation_enthalpy_ev": 4.939}
{"bond": "C-H", "radicals_formed": "O=C(OCBr)c1cc[c]c(C2CC2)c1 + hydrogen atom ([H])", "bond_dissociation_enthalpy_ev": 4.906}
{"bond": "C-H", "radicals_formed": "O=C(OCBr)c1c[c]cc(C2CC2)c1 + hydrogen atom ([H])", "bond_dissociation_enthalpy_ev": 4.898}
{"bond": "C-C", "radicals_formed": "O=C(OCBr)c1c[c]ccc1 + [CH]1CC1", "bond_dissociation_enthalpy_ev": 4.871}
{"bond": "C-H", "radicals_formed": "O=C(OCBr)c1cccc(C2[CH]C2)c1 + hydrogen atom ([H])", "bond_dissociation_enthalpy_ev": 4.731}
{"bond": "C-C", "radicals_formed": "O=[C]OCBr + [c]1cccc(C2CC2)c1", "bond_dissociation_enthalpy_ev": 4.685}
{"bond": "C-H", "radicals_formed": "O=C(O[CH]Br)c1cccc(C2CC2)c1 + hydrogen atom ([H])", "bond_dissociation_enthalpy_ev": 4.248}
{"bond": "C-H", "radicals_formed": "O=C(OCBr)c1cccc([C]2CC2)c1 + hydrogen atom ([H])", "bond_dissociation_enthalpy_ev": 4.208}
{"bond": "C-O", "radicals_formed": "O=[C]c1cccc(C2CC2)c1 + [O]CBr", "bond_dissociation_enthalpy_ev": 4.148}
{"bond": "C-O", "radicals_formed": "[O]C(=O)c1cccc(C2CC2)c1 + [CH2]Br", "bond_dissociation_enthalpy_ev": 3.703}
{"bond": "C-Br", "radicals_formed": "[CH2]OC(=O)c1cccc(C2CC2)c1 + bromine atom ([Br])", "bond_dissociation_enthalpy_ev": 2.891}

**NC(=O)CC(S)C(=O)O**

{"bond": "N-H", "radicals_formed": "[NH]C(=O)CC(S)C(=O)O + hydrogen atom ([H])", "bond_dissociation_enthalpy_ev": 4.885}
{"bond": "C-O", "radicals_formed": "NC(=O)CC(S)[C]=O + hydroxyl radical ([OH])", "bond_dissociation_enthalpy_ev": 4.776}
{"bond": "O-H", "radicals_formed": "NC(=O)CC(S)C([O])=O + hydrogen atom ([H])", "bond_dissociation_enthalpy_ev": 4.652}
{"bond": "C-N", "radicals_formed": "amino radical ([NH2]) + O=[C]CC(S)C(=O)O", "bond_dissociation_enthalpy_ev": 4.333}
{"bond": "C-H", "radicals_formed": "NC(=O)[CH]C(S)C(=O)O + hydrogen atom ([H])", "bond_dissociation_enthalpy_ev": 4.124}
{"bond": "S-H", "radicals_formed": "NC(=O)CC([S])C(=O)O + hydrogen atom ([H])", "bond_dissociation_enthalpy_ev": 3.804}
{"bond": "C-C", "radicals_formed": "N[C]=O + [CH2]C(S)C(=O)O", "bond_dissociation_enthalpy_ev": 3.794}
{"bond": "C-C", "radicals_formed": "NC(=O)C[CH]S + O=[C]O", "bond_dissociation_enthalpy_ev": 3.698}
{"bond": "C-H", "radicals_formed": "NC(=O)C[C](S)C(=O)O + hydrogen atom ([H])", "bond_dissociation_enthalpy_ev": 3.611}
{"bond": "C-C", "radicals_formed": "[CH2]C(N)=O + O=C(O)[CH]S", "bond_dissociation_enthalpy_ev": 3.102}
{"bond": "C-S", "radicals_formed": "NC(=O)C[CH]C(=O)O + sulfanyl radical ([SH])", "bond_dissociation_enthalpy_ev": 2.853}

**CCCCC(CC(=O)OC)c1ccccc1**

{"bond": "C-H", "radicals_formed": "CCCCC(CC(=O)OC)c1cc[c]cc1 + hydrogen atom ([H])", "bond_dissociation_enthalpy_ev": 4.893}
{"bond": "C-H", "radicals_formed": "CCCCC(CC(=O)OC)c1[c]cccc1 + hydrogen atom ([H])", "bond_dissociation_enthalpy_ev": 4.885}
{"bond": "C-H", "radicals_formed": "CCCCC(CC(=O)OC)c1c[c]ccc1 + hydrogen atom ([H])", "bond_dissociation_enthalpy_ev": 4.878}
{"bond": "C-C", "radicals_formed": "CCCC[CH]CC(=O)OC + phenyl radical ([c]1ccccc1)", "bond_dissociation_enthalpy_ev": 4.429}
{"bond": "C-H", "radicals_formed": "[CH2]CCCC(CC(=O)OC)c1ccccc1 + hydrogen atom ([H])", "bond_dissociation_enthalpy_ev": 4.416}
{"bond": "C-O", "radicals_formed": "CCCCC(C[C]=O)c1ccccc1 + methoxy radical (C[O])", "bond_dissociation_enthalpy_ev": 4.355}
{"bond": "C-H", "radicals_formed": "[CH2]OC(=O)CC(CCCC)c1ccccc1 + hydrogen atom ([H])", "bond_dissociation_enthalpy_ev": 4.315}
{"bond": "C-H", "radicals_formed": "CC[CH]CC(CC(=O)OC)c1ccccc1 + hydrogen atom ([H])", "bond_dissociation_enthalpy_ev": 4.297}
{"bond": "C-H", "radicals_formed": "CCC[CH]C(CC(=O)OC)c1ccccc1 + hydrogen atom ([H])", "bond_dissociation_enthalpy_ev": 4.295}
{"bond": "C-H", "radicals_formed": "C[CH]CCC(CC(=O)OC)c1ccccc1 + hydrogen atom ([H])", "bond_dissociation_enthalpy_ev": 4.259}
{"bond": "C-H", "radicals_formed": "CCCCC([CH]C(=O)OC)c1ccccc1 + hydrogen atom ([H])", "bond_dissociation_enthalpy_ev": 4.125}
{"bond": "C-C", "radicals_formed": "[CH2]C(CCCC)c1ccccc1 + CO[C]=O", "bond_dissociation_enthalpy_ev": 4.089}
{"bond": "C-H", "radicals_formed": "CCCC[C](CC(=O)OC)c1ccccc1 + hydrogen atom ([H])", "bond_dissociation_enthalpy_ev": 3.894}
{"bond": "C-C", "radicals_formed": "methyl radical ([CH3]) + [CH2]CCC(CC(=O)OC)c1ccccc1", "bond_dissociation_enthalpy_ev": 3.890}
{"bond": "C-C", "radicals_formed": "[CH2]CC + [CH2]C(CC(=O)OC)c1ccccc1", "bond_dissociation_enthalpy_ev": 3.882}
{"bond": "C-C", "radicals_formed": "ethyl radical ([CH2]C) + [CH2]CC(CC(=O)OC)c1ccccc1", "bond_dissociation_enthalpy_ev": 3.853}
{"bond": "C-O", "radicals_formed": "CCCCC(CC([O])=O)c1ccccc1 + methyl radical ([CH3])", "bond_dissociation_enthalpy_ev": 3.801}
{"bond": "C-C", "radicals_formed": "[CH2]CCC + COC(=O)C[CH]c1ccccc1", "bond_dissociation_enthalpy_ev": 3.417}
{"bond": "C-C", "radicals_formed": "CCCC[CH]c1ccccc1 + [CH2]C(=O)OC", "bond_dissociation_enthalpy_ev": 3.211}

**C#CC(CCc1ccccc1)CCS(C)(=O)=O**

{"bond": "C-H", "radicals_formed": "[C]#CC(CCc1ccccc1)CCS(C)(=O)=O + hydrogen atom ([H])", "bond_dissociation_enthalpy_ev": 5.750}
{"bond": "C-C", "radicals_formed": "[C]#C + CS(=O)(=O)CC[CH]CCc1ccccc1", "bond_dissociation_enthalpy_ev": 5.327}
{"bond": "C-H", "radicals_formed": "C#CC(CCc1cc[c]cc1)CCS(C)(=O)=O + hydrogen atom ([H])", "bond_dissociation_enthalpy_ev": 4.903}
{"bond": "C-H", "radicals_formed": "C#CC(CCc1c[c]ccc1)CCS(C)(=O)=O + hydrogen atom ([H])", "bond_dissociation_enthalpy_ev": 4.885}
{"bond": "C-H", "radicals_formed": "C#CC(CCc1[c]cccc1)CCS(C)(=O)=O + hydrogen atom ([H])", "bond_dissociation_enthalpy_ev": 4.879}
{"bond": "C-H", "radicals_formed": "C#CC(CCc1ccccc1)CCS([CH2])(=O)=O + hydrogen atom ([H])", "bond_dissociation_enthalpy_ev": 4.468}
{"bond": "C-H", "radicals_formed": "C#CC([CH]CS(C)(=O)=O)CCc1ccccc1 + hydrogen atom ([H])", "bond_dissociation_enthalpy_ev": 4.313}
{"bond": "C-H", "radicals_formed": "C#CC(C[CH]S(C)(=O)=O)CCc1ccccc1 + hydrogen atom ([H])", "bond_dissociation_enthalpy_ev": 4.301}
{"bond": "C-H", "radicals_formed": "C#CC([CH]Cc1ccccc1)CCS(C)(=O)=O + hydrogen atom ([H])", "bond_dissociation_enthalpy_ev": 4.286}
{"bond": "C-C", "radicals_formed": "C#CC([CH2])CCc1ccccc1 + [CH2]S(C)(=O)=O", "bond_dissociation_enthalpy_ev": 4.075}
{"bond": "C-H", "radicals_formed": "C#CC(C[CH]c1ccccc1)CCS(C)(=O)=O + hydrogen atom ([H])", "bond_dissociation_enthalpy_ev": 3.827}
{"bond": "C-C", "radicals_formed": "C#CC([CH2])CCS(C)(=O)=O + benzyl radical ([CH2]c1ccccc1)", "bond_dissociation_enthalpy_ev": 3.450}
{"bond": "C-C", "radicals_formed": "C#C[CH]CCS(C)(=O)=O + [CH2]Cc1ccccc1", "bond_dissociation_enthalpy_ev": 3.444}
{"bond": "C-C", "radicals_formed": "C#C[CH]CCc1ccccc1 + [CH2]CS(C)(=O)=O", "bond_dissociation_enthalpy_ev": 3.395}
{"bond": "C-S", "radicals_formed": "C#CC(C[CH2])CCc1ccccc1 + C[S](=O)=O", "bond_dissociation_enthalpy_ev": 3.135}
{"bond": "C-S", "radicals_formed": "C#CC(CCc1ccccc1)CC[S](=O)=O + methyl radical ([CH3])", "bond_dissociation_enthalpy_ev": 3.107}